Molecules in contact (calculated, gas phase, best geometry found, against the relaxed molecules far apart, ±0.4 kJ/mol)

pair	binding energy (kJ/mol)	closest contact
C/C=C/CS with chloromethane (CCl)	12	H···H 2.86 Å